Calculated enthalpies of homolysis (isolated molecules, 298.15 K, ±0.02 eV)

COc1ccc2cc(Cl)oc2c1:

bond: radicals formed; enthalpy of homolysis (eV)
C-H: COc1ccc2[c]c(Cl)oc2c1 + hydrogen atom, [H]; 5.259
C-H: COc1[c]c2oc(Cl)cc2cc1 + hydrogen atom, [H]; 5.011
C-H: COc1c[c]c2cc(Cl)oc2c1 + hydrogen atom, [H]; 4.929
C-H: COc1[c]cc2cc(Cl)oc2c1 + hydrogen atom, [H]; 4.928
C-O: methoxy radical, C[O] + Clc1cc2cc[c]cc2o1; 4.415
C-Cl: COc1ccc2c[c]oc2c1 + chlorine atom, [Cl]; 4.400
C-H: [CH2]Oc1ccc2cc(Cl)oc2c1 + hydrogen atom, [H]; 4.240
C-O: methyl radical, [CH3] + [O]c1ccc2cc(Cl)oc2c1; 2.681

CC(=O)c1c(O)cccc1C(=O)O:

C-O: CC(=O)c1[c]cccc1C(=O)O + hydroxyl radical, [OH]; 5.038
C-H: CC(=O)c1c(O)[c]ccc1C(=O)O + hydrogen atom, [H]; 4.993
C-H: CC(=O)c1c(C(=O)O)[c]ccc1O + hydrogen atom, [H]; 4.966
C-H: CC(=O)c1c(O)c[c]cc1C(=O)O + hydrogen atom, [H]; 4.898
O-H: CC(=O)c1c(O)cccc1C([O])=O + hydrogen atom, [H]; 4.717
C-O: CC(=O)c1c(O)cccc1[C]=O + hydroxyl radical, [OH]; 4.609
C-C: acetyl radical, C[C]=O + O=C(O)c1[c]c(O)ccc1; 4.269
C-C: CC(=O)c1[c]cccc1O + O=[C]O; 4.233
C-H: [CH2]C(=O)c1c(O)cccc1C(=O)O + hydrogen atom, [H]; 4.158
O-H: CC(=O)c1c([O])cccc1C(=O)O + hydrogen atom, [H]; 4.057
C-C: methyl radical, [CH3] + O=[C]c1c(O)cccc1C(=O)O; 3.681

CSCC(=O)N(C)CCO:

O-H: CSCC(=O)N(C)CC[O] + hydrogen atom, [H]; 4.615
C-O: [CH2]CN(C)C(=O)CSC + hydroxyl radical, [OH]; 4.200
C-H: [CH2]SCC(=O)N(C)CCO + hydrogen atom, [H]; 4.124
C-H: CSCC(=O)N(C)[CH]CO + hydrogen atom, [H]; 4.100
C-H: [CH2]N(CCO)C(=O)CSC + hydrogen atom, [H]; 4.021
C-H: CSCC(=O)N(C)C[CH]O + hydrogen atom, [H]; 4.012
C-N: C[N]C(=O)CSC + [CH2]CO; 3.996
C-H: CS[CH]C(=O)N(C)CCO + hydrogen atom, [H]; 3.979
C-N: CSC[C]=O + C[N]CCO; 3.969
C-N: CSCC(=O)[N]CCO + methyl radical, [CH3]; 3.873
C-C: [CH2]N(C)C(=O)CSC + [CH2]O; 3.556
C-C: [CH2]SC + CN([C]=O)CCO; 3.465
C-S: methyl radical, [CH3] + CN(CCO)C(=O)C[S]; 3.296
C-S: C[S] + [CH2]C(=O)N(C)CCO; 3.057

CC(=O)Nc1cc(C#N)[nH]n1:

C-C: CC(=O)Nc1c[c][nH]n1 + [C]#N; 5.979
C-H: CC(=O)Nc1[c]c(C#N)[nH]n1 + hydrogen atom, [H]; 5.324
C-N: CC([NH])=O + N#Cc1c[c]n[nH]1; 5.087
N-H: CC(=O)[N]c1cc(C#N)[nH]n1 + hydrogen atom, [H]; 4.373
C-H: [CH2]C(=O)Nc1cc(C#N)[nH]n1 + hydrogen atom, [H]; 4.253
N-H: CC(=O)NC1=N[N]C(C#N)=C1 + hydrogen atom, [H]; 4.229
C-C: methyl radical, [CH3] + N#Cc1cc(N[C]=O)n[nH]1; 3.895
C-N: acetyl radical, C[C]=O + N#Cc1cc([NH])n[nH]1; 3.725

CCCC(=O)N(C)CSC:

C-H: [CH2]CCC(=O)N(C)CSC + hydrogen atom, [H]; 4.405
C-H: C[CH]CC(=O)N(C)CSC + hydrogen atom, [H]; 4.280
C-H: CC[CH]C(=O)N(C)CSC + hydrogen atom, [H]; 4.092
C-H: [CH2]SCN(C)C(=O)CCC + hydrogen atom, [H]; 4.079
C-H: [CH2]N(CSC)C(=O)CCC + hydrogen atom, [H]; 4.029
C-H: CCCC(=O)N(C)[CH]SC + hydrogen atom, [H]; 3.984
C-N: CCC[C]=O + C[N]CSC; 3.953
C-C: methyl radical, [CH3] + [CH2]CC(=O)N(C)CSC; 3.912
C-N: CCCC(=O)[N]CSC + methyl radical, [CH3]; 3.861
C-C: ethyl radical, [CH2]C + [CH2]C(=O)N(C)CSC; 3.719
C-C: [CH2]CC + CSCN(C)[C]=O; 3.706
C-N: CCCC(=O)[N]C + [CH2]SC; 3.618
C-S: CCCC(=O)N(C)C[S] + methyl radical, [CH3]; 3.242
C-S: [CH2]N(C)C(=O)CCC + C[S]; 2.935

CC(C)C1CC(C=O)CO1:

C-H: [CH2]C(C)C1CC(C=O)CO1 + hydrogen atom, [H]; 4.431
C-H: CC(C)C1[CH]C(C=O)CO1 + hydrogen atom, [H]; 4.270
C-H: C[C](C)C1CC(C=O)CO1 + hydrogen atom, [H]; 4.256
C-H: CC(C)[C]1CC(C=O)CO1 + hydrogen atom, [H]; 4.078
C-H: CC(C)C1CC(C=O)[CH]O1 + hydrogen atom, [H]; 4.034
C-C: methyl radical, [CH3] + C[CH]C1CC(C=O)CO1; 3.903
C-H: CC(C)C1CC([C]=O)CO1 + hydrogen atom, [H]; 3.901
C-H: CC(C)C1C[C](C=O)CO1 + hydrogen atom, [H]; 3.796
C-C: isopropyl radical, C[CH]C + O=CC1C[CH]OC1; 3.699
C-C: CC(C)C1C[CH]CO1 + formyl radical, [CH]=O; 3.527

C=C(C=CS(C)=O)c1ccccc1:

C-H: C=C(C=CS(C)=O)c1[c]cccc1 + hydrogen atom, [H]; 4.907
C-H: [CH]=C(C=CS(C)=O)c1ccccc1 + hydrogen atom, [H]; 4.900
C-H: C=C(C=CS(C)=O)c1cc[c]cc1 + hydrogen atom, [H]; 4.898
C-H: C=C(C=CS(C)=O)c1c[c]ccc1 + hydrogen atom, [H]; 4.884
C-H: C=C(C=[C]S(C)=O)c1ccccc1 + hydrogen atom, [H]; 4.771
C-C: C=[C]c1ccccc1 + [CH]=CS(C)=O; 4.667
C-C: C=[C]C=CS(C)=O + phenyl radical, [c]1ccccc1; 4.637
C-H: C=C([C]=CS(C)=O)c1ccccc1 + hydrogen atom, [H]; 4.449
C-H: [CH2]S(=O)C=CC(=C)c1ccccc1 + hydrogen atom, [H]; 4.432
C-S: [CH]=CC(=C)c1ccccc1 + C[S]=O; 2.862
C-S: C=C(C=C[S]=O)c1ccccc1 + methyl radical, [CH3]; 2.153

C=CC1CC(Br)CO1:

C-H: [CH]=CC1CC(Br)CO1 + hydrogen atom, [H]; 4.841
C-H: C=[C]C1CC(Br)CO1 + hydrogen atom, [H]; 4.739
C-H: C=CC1C[C](Br)CO1 + hydrogen atom, [H]; 4.227
C-C: vinyl radical, [CH]=C + BrC1C[CH]OC1; 4.194
C-H: C=CC1[CH]C(Br)CO1 + hydrogen atom, [H]; 4.186
C-H: C=CC1CC(Br)[CH]O1 + hydrogen atom, [H]; 3.831
C-H: C=C[C]1CC(Br)CO1 + hydrogen atom, [H]; 3.434
C-Br: C=CC1C[CH]CO1 + bromine atom, [Br]; 2.992